Enthalpies of homolysis, calculated (gas phase, 298.15 K, some bonds left out, ±0.5 kcal/mol):

CC(N)(C#N)C=O

{"bond": "C-C", "radicals_formed": "methyl radical ([CH3]) + N#C[C](N)C=O", "enthalpy_of_homolysis_kcal_per_mol": 61.0}
{"bond": "C-N", "radicals_formed": "C[C](C#N)C=O + amino radical ([NH2])", "enthalpy_of_homolysis_kcal_per_mol": 70.2}
{"bond": "C-C", "radicals_formed": "C[C](N)C=O + [C]#N", "enthalpy_of_homolysis_kcal_per_mol": 89.2}
{"bond": "C-C", "radicals_formed": "C[C](N)C#N + formyl radical ([CH]=O)", "enthalpy_of_homolysis_kcal_per_mol": 63.8}
{"bond": "C-H", "radicals_formed": "[CH2]C(N)(C#N)C=O + hydrogen atom ([H])", "enthalpy_of_homolysis_kcal_per_mol": 103.1}
{"bond": "N-H", "radicals_formed": "CC([NH])(C#N)C=O + hydrogen atom ([H])", "enthalpy_of_homolysis_kcal_per_mol": 103.1}
{"bond": "C-H", "radicals_formed": "CC(N)([C]=O)C#N + hydrogen atom ([H])", "enthalpy_of_homolysis_kcal_per_mol": 90.6}

N#Cc1cc(-c2ccc(C(F)(F)F)cc2)no1

{"bond": "C-C", "radicals_formed": "[C]#N + FC(F)(F)c1ccc(-c2c[c]on2)cc1", "enthalpy_of_homolysis_kcal_per_mol": 134.0}
{"bond": "C-C", "radicals_formed": "N#Cc1c[c]no1 + FC(F)(F)c1cc[c]cc1", "enthalpy_of_homolysis_kcal_per_mol": 124.0}
{"bond": "C-C", "radicals_formed": "N#Cc1cc(-c2cc[c]cc2)no1 + F[C](F)F", "enthalpy_of_homolysis_kcal_per_mol": 109.9}
{"bond": "C-F", "radicals_formed": "N#Cc1cc(-c2ccc([C](F)F)cc2)no1 + fluorine atom ([F])", "enthalpy_of_homolysis_kcal_per_mol": 117.2}
{"bond": "C-H", "radicals_formed": "N#Cc1[c]c(-c2ccc(C(F)(F)F)cc2)no1 + hydrogen atom ([H])", "enthalpy_of_homolysis_kcal_per_mol": 121.9}
{"bond": "C-H", "radicals_formed": "N#Cc1cc(-c2[c]cc(C(F)(F)F)cc2)no1 + hydrogen atom ([H])", "enthalpy_of_homolysis_kcal_per_mol": 114.9}
{"bond": "C-H", "radicals_formed": "N#Cc1cc(-c2c[c]c(C(F)(F)F)cc2)no1 + hydrogen atom ([H])", "enthalpy_of_homolysis_kcal_per_mol": 114.5}

CC(C)(C)c1cccc(NC(=O)CC(N)=O)c1

{"bond": "C-C", "radicals_formed": "tert-butyl radical (C[C](C)C) + NC(=O)CC(=O)Nc1c[c]ccc1", "enthalpy_of_homolysis_kcal_per_mol": 98.5}
{"bond": "C-N", "radicals_formed": "CC(C)(C)c1c[c]ccc1 + [NH]C(=O)CC(N)=O", "enthalpy_of_homolysis_kcal_per_mol": 113.0}
{"bond": "C-N", "radicals_formed": "CC(C)(C)c1cccc([NH])c1 + NC(=O)C[C]=O", "enthalpy_of_homolysis_kcal_per_mol": 86.7}
{"bond": "C-C", "radicals_formed": "CC(C)(C)c1cccc(N[C]=O)c1 + [CH2]C(N)=O", "enthalpy_of_homolysis_kcal_per_mol": 86.5}
{"bond": "C-C", "radicals_formed": "[CH2]C(=O)Nc1cccc(C(C)(C)C)c1 + N[C]=O", "enthalpy_of_homolysis_kcal_per_mol": 85.8}
{"bond": "C-N", "radicals_formed": "CC(C)(C)c1cccc(NC(=O)C[C]=O)c1 + amino radical ([NH2])", "enthalpy_of_homolysis_kcal_per_mol": 101.8}
{"bond": "C-H", "radicals_formed": "[CH2]C(C)(C)c1cccc(NC(=O)CC(N)=O)c1 + hydrogen atom ([H])", "enthalpy_of_homolysis_kcal_per_mol": 102.3}
{"bond": "C-H", "radicals_formed": "CC(C)(C)c1[c]ccc(NC(=O)CC(N)=O)c1 + hydrogen atom ([H])", "enthalpy_of_homolysis_kcal_per_mol": 112.0}
{"bond": "C-H", "radicals_formed": "CC(C)(C)c1c[c]cc(NC(=O)CC(N)=O)c1 + hydrogen atom ([H])", "enthalpy_of_homolysis_kcal_per_mol": 112.4}
{"bond": "C-H", "radicals_formed": "CC(C)(C)c1cc[c]c(NC(=O)CC(N)=O)c1 + hydrogen atom ([H])", "enthalpy_of_homolysis_kcal_per_mol": 113.8}
{"bond": "N-H", "radicals_formed": "CC(C)(C)c1cccc([N]C(=O)CC(N)=O)c1 + hydrogen atom ([H])", "enthalpy_of_homolysis_kcal_per_mol": 97.5}
{"bond": "C-H", "radicals_formed": "CC(C)(C)c1cccc(NC(=O)[CH]C(N)=O)c1 + hydrogen atom ([H])", "enthalpy_of_homolysis_kcal_per_mol": 92.4}
{"bond": "N-H", "radicals_formed": "CC(C)(C)c1cccc(NC(=O)CC([NH])=O)c1 + hydrogen atom ([H])", "enthalpy_of_homolysis_kcal_per_mol": 114.6}
{"bond": "C-H", "radicals_formed": "CC(C)(C)c1[c]c(NC(=O)CC(N)=O)ccc1 + hydrogen atom ([H])", "enthalpy_of_homolysis_kcal_per_mol": 111.7}

CSC(O)CCc1ccccc1

{"bond": "C-S", "radicals_formed": "methyl radical ([CH3]) + OC([S])CCc1ccccc1", "enthalpy_of_homolysis_kcal_per_mol": 74.4}
{"bond": "C-S", "radicals_formed": "C[S] + O[CH]CCc1ccccc1", "enthalpy_of_homolysis_kcal_per_mol": 71.4}
{"bond": "C-O", "radicals_formed": "CS[CH]CCc1ccccc1 + hydroxyl radical ([OH])", "enthalpy_of_homolysis_kcal_per_mol": 90.7}
{"bond": "C-C", "radicals_formed": "CS[CH]O + [CH2]Cc1ccccc1", "enthalpy_of_homolysis_kcal_per_mol": 85.7}
{"bond": "C-C", "radicals_formed": "[CH2]C(O)SC + benzyl radical ([CH2]c1ccccc1)", "enthalpy_of_homolysis_kcal_per_mol": 78.1}
{"bond": "C-C", "radicals_formed": "[CH2]CC(O)SC + phenyl radical ([c]1ccccc1)", "enthalpy_of_homolysis_kcal_per_mol": 103.5}
{"bond": "C-H", "radicals_formed": "[CH2]SC(O)CCc1ccccc1 + hydrogen atom ([H])", "enthalpy_of_homolysis_kcal_per_mol": 94.7}
{"bond": "C-H", "radicals_formed": "CS[C](O)CCc1ccccc1 + hydrogen atom ([H])", "enthalpy_of_homolysis_kcal_per_mol": 91.2}
{"bond": "O-H", "radicals_formed": "CSC([O])CCc1ccccc1 + hydrogen atom ([H])", "enthalpy_of_homolysis_kcal_per_mol": 103.2}
{"bond": "C-H", "radicals_formed": "CSC(O)[CH]Cc1ccccc1 + hydrogen atom ([H])", "enthalpy_of_homolysis_kcal_per_mol": 98.5}
{"bond": "C-H", "radicals_formed": "CSC(O)C[CH]c1ccccc1 + hydrogen atom ([H])", "enthalpy_of_homolysis_kcal_per_mol": 88.5}
{"bond": "C-H", "radicals_formed": "CSC(O)CCc1[c]cccc1 + hydrogen atom ([H])", "enthalpy_of_homolysis_kcal_per_mol": 112.5}
{"bond": "C-H", "radicals_formed": "CSC(O)CCc1c[c]ccc1 + hydrogen atom ([H])", "enthalpy_of_homolysis_kcal_per_mol": 112.6}
{"bond": "C-H", "radicals_formed": "CSC(O)CCc1cc[c]cc1 + hydrogen atom ([H])", "enthalpy_of_homolysis_kcal_per_mol": 113.0}

[C-]#[N+]CCC

{"bond": "C-C", "radicals_formed": "[C-]#[N+][CH2] + ethyl radical ([CH2]C)", "enthalpy_of_homolysis_kcal_per_mol": 84.8}
{"bond": "C-C", "radicals_formed": "[C-]#[N+]C[CH2] + methyl radical ([CH3])", "enthalpy_of_homolysis_kcal_per_mol": 91.7}
{"bond": "C-H", "radicals_formed": "[C-]#[N+][CH]CC + hydrogen atom ([H])", "enthalpy_of_homolysis_kcal_per_mol": 93.6}
{"bond": "C-H", "radicals_formed": "[C-]#[N+]C[CH]C + hydrogen atom ([H])", "enthalpy_of_homolysis_kcal_per_mol": 100.4}
{"bond": "C-H", "radicals_formed": "[C-]#[N+]CC[CH2] + hydrogen atom ([H])", "enthalpy_of_homolysis_kcal_per_mol": 102.0}

NC1C=CCC1

{"bond": "C-N", "radicals_formed": "amino radical ([NH2]) + [CH]1C=CCC1", "enthalpy_of_homolysis_kcal_per_mol": 71.0}
{"bond": "N-H", "radicals_formed": "[NH]C1C=CCC1 + hydrogen atom ([H])", "enthalpy_of_homolysis_kcal_per_mol": 100.2}
{"bond": "C-H", "radicals_formed": "N[C]1C=CCC1 + hydrogen atom ([H])", "enthalpy_of_homolysis_kcal_per_mol": 78.6}
{"bond": "C-H", "radicals_formed": "NC1[C]=CCC1 + hydrogen atom ([H])", "enthalpy_of_homolysis_kcal_per_mol": 113.8}
{"bond": "C-H", "radicals_formed": "NC1C=[C]CC1 + hydrogen atom ([H])", "enthalpy_of_homolysis_kcal_per_mol": 112.8}
{"bond": "C-H", "radicals_formed": "NC1C=C[CH]C1 + hydrogen atom ([H])", "enthalpy_of_homolysis_kcal_per_mol": 85.0}
{"bond": "C-H", "radicals_formed": "NC1[CH]CC=C1 + hydrogen atom ([H])", "enthalpy_of_homolysis_kcal_per_mol": 97.6}